# Bond strengths, calculated (isolated molecules, 298.15 K, machine-learned potential, ±0.4 kcal/mol)

## CC1CCOCC1

| bond | radicals formed | bond dissociation enthalpy (kcal/mol) |
| --- | --- | --- |
| C-C | [CH3] (methyl radical) + [CH]1CCOCC1 | 87.3 |
| C-H | [CH2]C1CCOCC1 + [H] (hydrogen atom) | 99.7 |
| C-H | C[C]1CCOCC1 + [H] (hydrogen atom) | 95.2 |
| C-H | CC1[CH]COCC1 + [H] (hydrogen atom) | 98.5 |
| C-H | CC1C[CH]OCC1 + [H] (hydrogen atom) | 93.8 |

## NN1CCN(N)CC1

| bond | radicals formed | bond dissociation enthalpy (kcal/mol) |
| --- | --- | --- |
| N-N | [NH2] (amino radical) + NN1CC[N]CC1 | 64.5 |
| N-H | [NH]N1CCN(N)CC1 + [H] (hydrogen atom) | 82.1 |
| C-H | NN1[CH]CN(N)CC1 + [H] (hydrogen atom) | 94.1 |